**Effects of one substituent, calculated (gas phase, 298.15 K, machine-learned potential, ±2 kJ/mol)**

**Bond dissociation enthalpy**

substituent	molecule	product	bond dissociation enthalpy (kJ/mol)
cyano	N#CCOC(=O)C(N)C=O	N#CCOC(=O)[C](N)C=O + [H]	285
hydroxy	NC(C=O)C(=O)OCO	N[C](C=O)C(=O)OCO + [H]	285
trifluoromethyl	NC(C=O)C(=O)OCC(F)(F)F	N[C](C=O)C(=O)OCC(F)(F)F + [H]	286
chloro	NC(C=O)C(=O)OCCl	N[C](C=O)C(=O)OCCl + [H]	286
ethynyl	C#CCOC(=O)C(N)C=O	C#CCOC(=O)[C](N)C=O + [H]	287
nitro	NC(C=O)C(=O)OC[N+](=O)[O-]	N[C](C=O)C(=O)OC[N+](=O)[O-] + [H]	287
mercapto	NC(C=O)C(=O)OCS	N[C](C=O)C(=O)OCS + [H]	287
methylthio	CSCOC(=O)C(N)C=O	CSCOC(=O)[C](N)C=O + [H]	287
H	COC(=O)C(N)C=O	COC(=O)[C](N)C=O + [H]	287
tert-butyl	CC(C)(C)COC(=O)C(N)C=O	CC(C)(C)COC(=O)[C](N)C=O + [H]	287
acetyl	CC(=O)COC(=O)C(N)C=O	CC(=O)COC(=O)[C](N)C=O + [H]	287
methyl	CCOC(=O)C(N)C=O	CCOC(=O)[C](N)C=O + [H]	287
vinyl	C=CCOC(=O)C(N)C=O	C=CCOC(=O)[C](N)C=O + [H]	287
acetamido	CC(=O)NCOC(=O)C(N)C=O	CC(=O)NCOC(=O)[C](N)C=O + [H]	287
methylsulfonyl	CS(=O)(=O)COC(=O)C(N)C=O	CS(=O)(=O)COC(=O)[C](N)C=O + [H]	288
cyclopropyl	NC(C=O)C(=O)OCC1CC1	N[C](C=O)C(=O)OCC1CC1 + [H]	288
fluoro	NC(C=O)C(=O)OCF	N[C](C=O)C(=O)OCF + [H]	289
benzyl	NC(C=O)C(=O)OCCc1ccccc1	N[C](C=O)C(=O)OCCc1ccccc1 + [H]	289
methoxy	COCOC(=O)C(N)C=O	COCOC(=O)[C](N)C=O + [H]	289
dimethylamino	CN(C)COC(=O)C(N)C=O	CN(C)COC(=O)[C](N)C=O + [H]	289
methoxycarbonyl	COC(=O)COC(=O)C(N)C=O	COC(=O)COC(=O)[C](N)C=O + [H]	290
bromo	NC(C=O)C(=O)OCBr	N[C](C=O)C(=O)OCBr + [H]	290
formyl	NC(C=O)C(=O)OCC=O	N[C](C=O)C(=O)OCC=O + [H]	291
isopropyl	CC(C)COC(=O)C(N)C=O	CC(C)COC(=O)[C](N)C=O + [H]	291
phenyl	NC(C=O)C(=O)OCc1ccccc1	N[C](C=O)C(=O)OCc1ccccc1 + [H]	292
ethyl	CCCOC(=O)C(N)C=O	CCCOC(=O)[C](N)C=O + [H]	292
carboxy	NC(C=O)C(=O)OCC(=O)O	N[C](C=O)C(=O)OCC(=O)O + [H]	293
acetoxy	CC(=O)OCOC(=O)C(N)C=O	CC(=O)OCOC(=O)[C](N)C=O + [H]	294
aminomethyl	NCCOC(=O)C(N)C=O	NCCOC(=O)[C](N)C=O + [H]	294
amino	NCOC(=O)C(N)C=O	NCOC(=O)[C](N)C=O + [H]	296
hydroxymethyl	NC(C=O)C(=O)OCCO	N[C](C=O)C(=O)OCCO + [H]	298
carbamoyl	NC(=O)COC(=O)C(N)C=O	N[C](C=O)C(=O)OCC(N)=O + [H]	303

substituent	molecule	product	bond dissociation enthalpy (kJ/mol)
methylthio	CSC(O)C(=O)OCC(N)=O	CSC([O])C(=O)OCC(N)=O + [H]	450
hydroxy	NC(=O)COC(=O)C(O)O	NC(=O)COC(=O)C([O])O + [H]	451
mercapto	NC(=O)COC(=O)C(O)S	NC(=O)COC(=O)C([O])S + [H]	452
tert-butyl	CC(C)(C)C(O)C(=O)OCC(N)=O	CC(C)(C)C([O])C(=O)OCC(N)=O + [H]	452
methyl	CC(O)C(=O)OCC(N)=O	CC([O])C(=O)OCC(N)=O + [H]	454
acetoxy	CC(=O)OC(O)C(=O)OCC(N)=O	CC(=O)OC([O])C(=O)OCC(N)=O + [H]	454
H	NC(=O)COC(=O)CO	NC(=O)COC(=O)C[O] + [H]	455
ethyl	CCC(O)C(=O)OCC(N)=O	CCC([O])C(=O)OCC(N)=O + [H]	455
acetyl	CC(=O)C(O)C(=O)OCC(N)=O	CC(=O)C([O])C(=O)OCC(N)=O + [H]	457
isopropyl	CC(C)C(O)C(=O)OCC(N)=O	CC(C)C([O])C(=O)OCC(N)=O + [H]	457
cyclopropyl	NC(=O)COC(=O)C(O)C1CC1	NC(=O)COC(=O)C([O])C1CC1 + [H]	457
fluoro	NC(=O)COC(=O)C(O)F	NC(=O)COC(=O)C([O])F + [H]	458
vinyl	C=CC(O)C(=O)OCC(N)=O	C=CC([O])C(=O)OCC(N)=O + [H]	459
dimethylamino	CN(C)C(O)C(=O)OCC(N)=O	CN(C)C([O])C(=O)OCC(N)=O + [H]	460
acetamido	CC(=O)NC(O)C(=O)OCC(N)=O	CC(=O)NC([O])C(=O)OCC(N)=O + [H]	461
benzyl	NC(=O)COC(=O)C(O)Cc1ccccc1	NC(=O)COC(=O)C([O])Cc1ccccc1 + [H]	462
amino	NC(=O)COC(=O)C(N)O	NC(=O)COC(=O)C(N)[O] + [H]	462
formyl	NC(=O)COC(=O)C(O)C=O	NC(=O)COC(=O)C([O])C=O + [H]	463
methoxycarbonyl	COC(=O)C(O)C(=O)OCC(N)=O	COC(=O)C([O])C(=O)OCC(N)=O + [H]	463
carbamoyl	NC(=O)COC(=O)C(O)C(N)=O	NC(=O)COC(=O)C([O])C(N)=O + [H]	464
ethynyl	C#CC(O)C(=O)OCC(N)=O	C#CC([O])C(=O)OCC(N)=O + [H]	464
methoxy	COC(O)C(=O)OCC(N)=O	COC([O])C(=O)OCC(N)=O + [H]	465
phenyl	NC(=O)COC(=O)C(O)c1ccccc1	NC(=O)COC(=O)C([O])c1ccccc1 + [H]	466
chloro	NC(=O)COC(=O)C(O)Cl	NC(=O)COC(=O)C([O])Cl + [H]	467
hydroxymethyl	NC(=O)COC(=O)C(O)CO	NC(=O)COC(=O)C([O])CO + [H]	468
bromo	NC(=O)COC(=O)C(O)Br	NC(=O)COC(=O)C([O])Br + [H]	469
carboxy	NC(=O)COC(=O)C(O)C(=O)O	NC(=O)COC(=O)C([O])C(=O)O + [H]	472
aminomethyl	NCC(O)C(=O)OCC(N)=O	NCC([O])C(=O)OCC(N)=O + [H]	472
nitro	NC(=O)COC(=O)C(O)[N+](=O)[O-]	NC(=O)COC(=O)C([O])[N+](=O)[O-] + [H]	472
trifluoromethyl	NC(=O)COC(=O)C(O)C(F)(F)F	NC(=O)COC(=O)C([O])C(F)(F)F + [H]	473
cyano	N#CC(O)C(=O)OCC(N)=O	N#CC([O])C(=O)OCC(N)=O + [H]	474

**Deprotonation enthalpy**

substituent	molecule	product	deprotonation enthalpy (kJ/mol)
carboxy	O=C(O)CC(=O)Nc1cccc(Cl)c1	O=C(O)CC(=O)[N-]c1cccc(Cl)c1	1365
nitro	O=C(C[N+](=O)[O-])Nc1cccc(Cl)c1	O=C(C[N+](=O)[O-])[N-]c1cccc(Cl)c1	1381
methylsulfonyl	CS(=O)(=O)CC(=O)Nc1cccc(Cl)c1	CS(=O)(=O)CC(=O)[N-]c1cccc(Cl)c1	1391
cyano	N#CCC(=O)Nc1cccc(Cl)c1	N#CCC(=O)[N-]c1cccc(Cl)c1	1392
carbamoyl	NC(=O)CC(=O)Nc1cccc(Cl)c1	NC(=O)CC(=O)[N-]c1cccc(Cl)c1	1398
hydroxy	O=C(CO)Nc1cccc(Cl)c1	O=C(CO)[N-]c1cccc(Cl)c1	1400
trifluoromethyl	O=C(CC(F)(F)F)Nc1cccc(Cl)c1	O=C(CC(F)(F)F)[N-]c1cccc(Cl)c1	1400
acetamido	CC(=O)NCC(=O)Nc1cccc(Cl)c1	CC(=O)NCC(=O)[N-]c1cccc(Cl)c1	1401
hydroxymethyl	O=C(CCO)Nc1cccc(Cl)c1	O=C(CCO)[N-]c1cccc(Cl)c1	1405
formyl	O=CCC(=O)Nc1cccc(Cl)c1	O=CCC(=O)[N-]c1cccc(Cl)c1	1408
mercapto	O=C(CS)Nc1cccc(Cl)c1	O=C(CS)[N-]c1cccc(Cl)c1	1410
acetoxy	CC(=O)OCC(=O)Nc1cccc(Cl)c1	CC(=O)OCC(=O)[N-]c1cccc(Cl)c1	1413
acetyl	CC(=O)CC(=O)Nc1cccc(Cl)c1	CC(=O)CC(=O)[N-]c1cccc(Cl)c1	1413
bromo	O=C(CBr)Nc1cccc(Cl)c1	O=C(CBr)[N-]c1cccc(Cl)c1	1414
chloro	O=C(CCl)Nc1cccc(Cl)c1	O=C(CCl)[N-]c1cccc(Cl)c1	1416
fluoro	O=C(CF)Nc1cccc(Cl)c1	O=C(CF)[N-]c1cccc(Cl)c1	1423
methoxycarbonyl	COC(=O)CC(=O)Nc1cccc(Cl)c1	COC(=O)CC(=O)[N-]c1cccc(Cl)c1	1424
methylthio	CSCC(=O)Nc1cccc(Cl)c1	CSCC(=O)[N-]c1cccc(Cl)c1	1428
phenyl	O=C(Cc1ccccc1)Nc1cccc(Cl)c1	O=C(Cc1ccccc1)[N-]c1cccc(Cl)c1	1428
ethynyl	C#CCC(=O)Nc1cccc(Cl)c1	C#CCC(=O)[N-]c1cccc(Cl)c1	1429
vinyl	C=CCC(=O)Nc1cccc(Cl)c1	C=CCC(=O)[N-]c1cccc(Cl)c1	1430
benzyl	O=C(CCc1ccccc1)Nc1cccc(Cl)c1	O=C(CCc1ccccc1)[N-]c1cccc(Cl)c1	1430
tert-butyl	CC(C)(C)CC(=O)Nc1cccc(Cl)c1	CC(C)(C)CC(=O)[N-]c1cccc(Cl)c1	1430
amino	NCC(=O)Nc1cccc(Cl)c1	NCC(=O)[N-]c1cccc(Cl)c1	1432
isopropyl	CC(C)CC(=O)Nc1cccc(Cl)c1	CC(C)CC(=O)[N-]c1cccc(Cl)c1	1432
ethyl	CCCC(=O)Nc1cccc(Cl)c1	CCCC(=O)[N-]c1cccc(Cl)c1	1433
methoxy	COCC(=O)Nc1cccc(Cl)c1	COCC(=O)[N-]c1cccc(Cl)c1	1435
H	CC(=O)Nc1cccc(Cl)c1	CC(=O)[N-]c1cccc(Cl)c1	1436
cyclopropyl	O=C(CC1CC1)Nc1cccc(Cl)c1	O=C(CC1CC1)[N-]c1cccc(Cl)c1	1436
aminomethyl	NCCC(=O)Nc1cccc(Cl)c1	NCCC(=O)[N-]c1cccc(Cl)c1	1436
methyl	CCC(=O)Nc1cccc(Cl)c1	CCC(=O)[N-]c1cccc(Cl)c1	1436
dimethylamino	CN(C)CC(=O)Nc1cccc(Cl)c1	CN(C)CC(=O)[N-]c1cccc(Cl)c1	1445